# Calculated reaction thermochemistry (isolated molecules, 298.15 K, ±4 kJ/mol)

reaction	ΔH (kJ/mol)	ΔG (kJ/mol)	log10 K
O=S(=O)(C#Cc1cnc2c(c1)CC2)NC1CC2CCCCC21 + O[N+](=O)[O-] (nitric acid) ⇌ O=[N+]([O-])c1c(C#CS(=O)(=O)NC2CC3CCCCC32)cnc2c1CC2 + O (water)	-101.0	-92.8	16.3
CN=C(CC1CCC1)S(C)=O + [H][H] (hydrogen) ⇌ CCCCCC(=NC)S(C)=O	-140.2	-108.4	19.0
NC(=O)c1ccncc1C(=O)O + O[N+](=O)[O-] (nitric acid) ⇌ NC(=O)c1cc([N+](=O)[O-])ncc1C(=O)O + O (water)	-109.1	-103.7	18.2